**Calculated proton affinities of NC(=O)C1CC(=O)N(C2CC2)C1 (gas phase, 298.15 K, from a machine-learned potential, ±0.02 eV)**

{"ion_formed": "NC(=O)C1CC(=[OH+])N(C2CC2)C1", "atom": "O", "proton_affinity_ev": 9.645}
{"ion_formed": "NC(=[OH+])C1CC(=O)N(C2CC2)C1", "atom": "O", "proton_affinity_ev": 9.191}